## Computed enthalpies of isomers (gas phase, 298.15 K)

### C11H20S (±0.2 kcal/mol)

isomer,ΔH relative to the lowest isomer listed (kcal/mol)
CC(C)(C)[C@@H]1CC[C@]2(C)C[C@@H]2S1,0.0
CC(C)(C)[C@@H]1CC[C@@]2(C)C[C@H]2S1,2.1

### C10H12BrCl (±0.5 kcal/mol)

isomer,ΔH relative to the lowest isomer listed (kcal/mol)
Cc1ccc([C@@H](Cl)CCBr)cc1,0.0
CC[C@@H](Br)Cc1ccc(Cl)cc1,0.9
CCC[C@@H](Br)c1ccc(Cl)cc1,2.2
Cc1ccc(CC[C@@H](Cl)Br)cc1,2.9
CC(C)(C)c1cccc(Cl)c1Br,9.5